## Bond strengths of NCc1cc([N+](=O)[O-])[nH]n1 (computed, gas phase, 298.15 K, ±0.02 eV)

bond: radicals formed, bond dissociation enthalpy (eV)
C-N: [NH2] + [CH2]c1cc([N+](=O)[O-])[nH]n1, 3.300
C-N: NCc1c[c][nH]n1 + O=[N+][O-], 3.305
C-H: N[CH]c1cc([N+](=O)[O-])[nH]n1 + [H], 3.619
N-H: [NH]Cc1cc([N+](=O)[O-])[nH]n1 + [H], 4.350
C-C: [CH2]N + O=[N+]([O-])c1c[c]n[nH]1, 4.454
N-H: NCC1=N[N]C([N+](=O)[O-])=C1 + [H], 4.739
C-H: NCc1[c]c([N+](=O)[O-])[nH]n1 + [H], 5.319